Computed geometry (gas phase, Å, at the energy minimum)

32
C11H19NO
H 2.128 -1.596 -2.999
C 1.592 1.592 0.089
H 1.025 -0.313 -3.361
C -0.970 -1.202 -0.478
H -1.366 -1.177 -1.496
H -0.273 2.421 -1.684
H 1.513 1.586 2.284
C -0.945 -0.191 2.325
H 2.597 1.193 0.200
C 0.802 0.722 -0.934
C 0.844 1.486 1.429
H -1.164 0.887 -0.124
H -2.412 -1.754 2.637
C 0.166 0.127 1.342
C 1.680 -0.439 -1.395
H 1.672 2.621 -0.262
H -0.565 -0.217 3.348
H 1.056 1.933 -2.731
H -2.503 -2.527 0.277
C -1.587 -1.530 1.960
H 0.080 2.265 1.511
N 1.555 -0.832 -2.690
H -0.198 -1.976 -0.448
H -1.701 0.601 2.283
C 0.258 1.560 -2.087
C -0.362 0.136 -0.088
C -2.082 -1.549 0.514
H 0.936 -0.649 1.407
H -0.845 -2.323 2.091
H -0.456 1.002 -2.697
O 2.419 -1.035 -0.628
H -2.893 -0.822 0.406
SMILES: C[C@@]1(C(N)=O)CC[C@H]2CCCC[C@@H]21

32
C11H19NO
H 2.128 1.078 -1.907
H -1.803 2.902 2.338
C 0.181 -1.566 1.052
H 2.210 -1.867 -1.124
C 2.555 -0.835 -1.022
C -1.605 1.000 1.653
H 1.888 -0.274 -3.002
C -1.371 0.214 0.356
H 0.894 0.318 1.780
H 3.611 -0.829 -1.294
H -0.300 0.636 -2.299
H 2.872 0.613 0.520
C 0.275 0.026 -1.601
H -3.470 0.335 -0.159
C 2.390 -0.364 0.419
H 0.289 -1.904 2.081
C 1.754 0.051 -1.969
H 0.271 1.592 -0.144
C -1.293 -1.285 0.693
C -2.502 0.532 -0.622
H -2.421 -0.093 -1.509
H -0.093 -1.000 -1.703
H -1.517 2.806 0.640
N -1.551 2.357 1.534
C 0.929 -0.235 0.838
H 2.908 -1.039 1.104
C 0.051 0.520 -0.171
H -1.595 -1.861 -0.182
H 0.592 -2.346 0.410
H -2.492 1.573 -0.947
O -1.812 0.474 2.731
H -1.971 -1.528 1.506
SMILES: C[C@@]1(C(N)=O)CC[C@H]2CCCC[C@H]21

27
C9H12N2O3S
H -2.982 -2.718 -2.973
H 1.168 -0.729 -1.031
C 0.550 -0.001 -0.520
N -1.287 -0.634 -1.903
H -3.604 -1.482 -4.067
S 2.789 0.497 0.943
H 0.988 -0.164 3.270
N 2.742 -0.614 2.138
H 2.486 0.659 3.758
C -0.964 1.925 0.776
C -1.552 1.147 -0.217
O 3.440 -0.143 -0.153
H 0.835 2.379 1.885
C -2.572 -0.715 -2.382
H 2.275 -1.058 4.108
C -0.787 0.179 -0.874
O 3.277 1.703 1.525
C 0.367 1.759 1.134
H -0.618 -1.255 -2.323
H -1.874 -1.889 -4.073
C 2.069 -0.272 3.387
H 2.532 -1.530 1.767
O -3.488 -0.032 -1.973
H -1.560 2.680 1.268
C -2.758 -1.765 -3.451
H -2.582 1.287 -0.493
C 1.111 0.785 0.476
SMILES: CNS(=O)(=O)c1cccc(NC(C)=O)c1

21
C6H11FO2S
F 1.106 1.564 -2.179
C 0.201 0.880 -1.364
O -2.178 0.924 0.083
H 0.123 2.685 -0.253
O 0.042 -1.162 1.199
S -0.251 -1.605 -0.191
H 1.741 -0.526 -0.847
H 0.751 -0.990 -2.260
C -1.207 1.335 0.682
H -0.605 0.878 2.644
H 1.776 -2.856 -0.198
H -0.764 0.899 -1.866
C 0.734 -0.538 -1.268
C 0.744 -3.072 -0.465
H 0.342 -3.842 0.188
C 0.099 1.612 -0.043
H 0.943 1.386 0.608
H -0.793 2.610 2.353
C -1.223 1.628 2.152
H -2.239 1.575 2.530
H 0.658 -3.384 -1.504
SMILES: CC(=O)C[C@@H](F)C[S@@](C)=O

21
C6H11FO2S
H 2.432 -2.510 -1.447
H -1.333 1.462 3.084
H -1.852 1.885 -0.692
H 0.171 1.737 2.162
H -0.284 -1.567 -0.081
H -1.224 2.775 1.875
C 0.002 -1.045 -0.995
F -0.754 0.513 -2.596
O 1.624 0.257 0.636
C -1.349 0.799 1.058
H 0.061 -1.746 -1.828
C -0.919 1.759 2.125
C -1.057 1.207 -0.371
O -1.904 -0.252 1.305
S 1.656 -0.372 -0.712
H 1.946 -2.514 0.285
H -2.003 -0.450 -1.355
H 3.481 -1.759 -0.218
C 2.454 -1.965 -0.505
H -0.122 1.763 -0.412
C -1.023 0.025 -1.318
SMILES: CC(=O)C[C@@H](F)C[S@](C)=O